Conformers of C=CC/C=C\C=N/C=C, calculated (isolated molecules, atoms numbered as in the SMILES, hydrogens last, ±0.4 kJ/mol)

conformer  shape                                                                    energy above the lowest (kJ/mol)
1          C1-C2-C3-C4 -12°; C2-C3-C4-C5 98°; C4-C5-C6-N7 175°; C6-N7-C8-C9 173°    0.00
2          C1-C2-C3-C4 -121°; C2-C3-C4-C5 116°; C4-C5-C6-N7 180°; C6-N7-C8-C9 175°  1.64